## Calculated conformers of C(=C\[C@H]1COc2cnccc21)/c1ccccc1 (gas phase, atoms numbered as in the SMILES, hydrogens last, from a machine-learned potential, ±0.4 kJ/mol)

conformer	shape	ΔE (kJ/mol)
1	C1-C2-C3-C4 124°; C2-C1-C12-C13 164°	0.0
2	C1-C2-C3-C4 125°; C2-C1-C12-C13 -13°	2.2
3	C1-C2-C3-C4 -108°; C2-C1-C12-C13 172°	4.1
4	C1-C2-C3-C4 -101°; C2-C1-C12-C13 164°	5.8
5	C1-C2-C3-C4 -15°; C2-C1-C12-C13 -19°	8.5